Distorted molecules: calculated positions (pm) and forces (nN, ±0.014); atoms in the order of the SMILES, hydrogens last

**C=CC[C@@H]1CC[C@H]1C#N**

Energy above the relaxed shape: 62 zJ

20
positions, forces
C 228.6 -159.8 -94.3 1.215 -0.846 -3.856
C 168.0 -128.9 17.5 -2.038 0.208 0.448
C 17.0 -136.6 39.2 2.714 1.242 -2.272
C -40.4 -2.2 69.2 0.435 2.700 0.279
C -194.9 17.4 70.0 2.877 0.629 -2.899
C -173.7 154.5 0.8 -1.744 -1.677 -3.721
C -33.3 105.7 -47.2 -0.203 -0.532 0.751
C 75.1 203.3 -43.5 2.245 2.016 -0.594
N 160.5 284.3 -46.5 -2.456 -2.349 0.331
H 337.4 -149.1 -113.7 -1.454 -0.132 0.768
H 170.4 -196.0 -181.7 0.640 0.377 1.040
H 227.5 -92.9 97.4 0.562 0.574 1.424
H -28.8 -177.4 -51.1 -0.132 -0.155 0.153
H 2.9 -200.9 119.5 -1.051 -2.121 2.367
H 9.0 48.0 157.2 -0.955 -1.165 -0.943
H -237.2 -55.1 1.1 -0.460 -0.038 0.052
H -242.0 17.6 161.7 -1.749 -0.214 2.955
H -166.7 234.7 69.0 0.203 1.328 1.142
H -246.8 180.2 -83.0 1.564 -0.318 1.918
H -34.2 55.8 -145.7 -0.214 0.476 0.655

**O=C1[C@@H](c2ccncc2)CC[C@@H]1C1CC1**

Energy above the relaxed shape: 165 zJ

30
positions, forces
O 67.1 -110.6 130.4 0.002 -0.026 0.013
C 1.1 -35.2 63.6 0.000 0.067 -0.010
C 51.5 95.2 -0.8 0.008 -0.006 0.018
C 191.0 88.2 -56.1 0.004 0.003 -0.035
C 220.4 121.3 -188.0 0.016 -0.010 0.045
C 352.0 113.7 -232.4 -0.042 0.009 -0.009
N 454.4 76.0 -155.9 0.038 -0.005 -0.010
C 425.4 44.5 -29.2 0.027 -0.003 0.013
C 297.7 49.2 24.8 -0.007 0.006 0.030
C -61.9 134.0 -95.5 -0.021 0.016 -0.012
C -187.6 85.6 -23.0 -0.025 0.026 0.029
C -147.6 -51.3 31.9 0.138 -0.012 0.003
C -228.2 -103.2 147.1 -0.134 -0.011 -0.395
C -354.0 -181.3 120.0 -1.260 -1.049 -6.182
C -232.1 -250.3 174.6 -0.098 -0.179 -0.291
H 51.8 166.6 82.7 -0.011 -0.003 0.000
H 143.3 153.7 -256.4 -0.014 0.002 -0.018
H 376.1 139.8 -334.7 0.004 -0.007 -0.002
H 509.1 14.1 32.3 -0.022 -0.001 -0.011
H 281.4 21.5 127.9 0.001 0.002 -0.006
H -63.6 240.5 -118.3 0.002 -0.023 0.007
H -51.7 79.7 -189.7 0.007 -0.006 -0.005
H -275.0 80.9 -87.6 -0.013 -0.007 0.003
H -211.2 152.6 60.1 0.010 -0.010 -0.011
H -151.4 -124.4 -49.9 -0.037 -0.012 0.024
H -229.8 -38.2 233.7 -0.071 0.060 0.000
H -387.9 -204.4 -14.3 1.739 1.264 7.183
H -438.0 -166.6 186.2 -0.208 -0.081 -0.414
H -233.6 -282.4 277.6 -0.069 -0.043 0.009
H -176.1 -314.5 108.2 0.036 0.037 0.033